Bond dissociation enthalpies, calculated (isolated molecules, 298.15 K, from a machine-learned potential, ±2 kJ/mol):

CN(C)NC(=O)NOC(F)(F)F

| bond | radicals formed | bond dissociation enthalpy (kJ/mol) |
| --- | --- | --- |
| C-N | [CH3] + C[N]NC(=O)NOC(F)(F)F | 276.7 |
| N-N | C[N]C + [NH]C(=O)NOC(F)(F)F | 297.8 |
| C-N | CN(C)[NH] + O=[C]NOC(F)(F)F | 322.1 |
| C-N | CN(C)N[C]=O + [NH]OC(F)(F)F | 326.0 |
| N-O | CN(C)NC([NH])=O + [O]C(F)(F)F | 280.7 |
| C-O | CN(C)NC(=O)N[O] + F[C](F)F | 296.9 |
| C-F | CN(C)NC(=O)NO[C](F)F + [F] | 538.7 |
| C-H | [CH2]N(C)NC(=O)NOC(F)(F)F + [H] | 402.8 |
| N-H | CN(C)[N]C(=O)NOC(F)(F)F + [H] | 345.0 |
| N-H | CN(C)NC(=O)[N]OC(F)(F)F + [H] | 396.2 |

C=CC(=O)CCO

| bond | radicals formed | bond dissociation enthalpy (kJ/mol) |
| --- | --- | --- |
| C-C | [CH]=C + O=[C]CCO | 403.5 |
| C-C | C=C[C]=O + [CH2]CO | 360.8 |
| C-C | [CH2]C(=O)C=C + [CH2]O | 350.1 |
| C-O | [CH2]CC(=O)C=C + [OH] | 403.5 |
| C-H | [CH]=CC(=O)CCO + [H] | 464.7 |
| C-H | C=[C]C(=O)CCO + [H] | 453.8 |
| C-H | C=CC(=O)[CH]CO + [H] | 390.7 |
| C-H | C=CC(=O)C[CH]O + [H] | 397.9 |
| O-H | C=CC(=O)CC[O] + [H] | 449.9 |